**Enthalpies of isomers (calculated, gas phase, 298.15 K)**

C12H13NO2 (±1 kJ/mol):

isomer	ΔH relative to the lowest isomer listed (kJ/mol)
Cc1ccc(/C(=C/[N+](=O)[O-])C2CC2)cc1	0
Cc1ccc(/C(=C\[N+](=O)[O-])C2CC2)cc1	8

C14H10O3 (±3 kJ/mol):

isomer	ΔH relative to the lowest isomer listed (kJ/mol)
C#Cc1cc(C(=O)O)c(Cc2ccccc2)o1	123
O=C(Oc1ccccc1)C(=O)c1ccccc1	0
C#Cc1oc(-c2ccccc2)cc1OC(C)=O	177

C7H12N2O3 (±0.9 kJ/mol):

isomer	ΔH relative to the lowest isomer listed (kJ/mol)
CC(=O)N/C=C\[C@@H](O)NC(C)=O	0
CC(=O)N/C=C/[C@@H](O)NC(C)=O	14

C12H13N3 (±1 kJ/mol):

isomer	ΔH relative to the lowest isomer listed (kJ/mol)
C=C[C@@H](N/C=C\N)c1ccc(C#N)cc1	0
C=C[C@@H](N/C=C/N)c1ccc(C#N)cc1	12